# Calculated enthalpies of isomers (isolated molecules, 298.15 K)

## C8H13N3O2 (±2 kJ/mol)

isomer: enthalpy above the lowest of these (kJ/mol)
- C#CC[C@@H](N)C(=O)NCNC(C)=O: 0.0
- NCc1nnoc1C[C@@H]1CCOC1: 143.7
- CNc1[nH]cc2c1[C@@H](NO)[C@@H]2OC: 345.1
- NC[C@@]1(Oc2cnco2)CCCN1: 22.9
- CC(C)c1cc(NO)[nH]c1/C=N\O: 233.1

## C16H12O (±3 kJ/mol)

- Oc1cccc2ccc(-c3ccccc3)cc12: 0.0
- Oc1ccc2cccc(-c3ccccc3)c2c1: 4.3
- C=Cc1ccc2cc(-c3ccccc3)oc2c1: 95.6
- c1ccc(-c2cocc2-c2ccccc2)cc1: 92.8

## C10H10F3N (±1 kJ/mol)

- C/C=N/Cc1ccc(C(F)(F)F)cc1: 0.0
- C/C=N\Cc1ccc(C(F)(F)F)cc1: 13.5

## C6H10O2S (±0.8 kJ/mol)

- C[S@@](=O)/C=C/[C@@H]1C[C@H]1O: 0.0
- C[S@@](=O)/C=C/[C@@H]1C[C@@H]1O: 2.2
- C[S@@](=O)/C=C/[C@H]1C[C@H]1O: 2.7
- C[S@@](=O)/C=C/[C@H]1C[C@@H]1O: 0.4